Vibrations of N=C(Cc1ccc(F)cc1)c1ccc(Cl)cc1, C14H11ClFN (computed, gas phase, harmonic)

Vibrational wavenumbers, cm⁻¹: 20, 28, 47, 53, 91, 125, 179, 247, 256, 318, 324, 379, 407, 414, 421, 425, 459, 506, 521, 546, 562, 640, 646, 686, 719, 730, 781, 807, 823, 833, 850, 853, 880, 898, 960, 969, 978, 983, 990, 1003, 1034, 1036, 1112, 1120, 1124, 1178, 1190, 1203, 1206, 1237, 1268, 1302, 1319, 1320, 1329, 1341, 1397, 1438, 1450, 1478, 1532, 1555, 1612, 1643, 1644, 1660, 1675, 3036, 3080, 3180, 3181, 3199, 3205, 3216, 3216, 3217, 3219, 3455
Zero-point energy: 562.0 kJ/mol
Entropy at 298.15 K (vibrations below 60 cm^-1 counted as 60): 506.6 J/(mol K)
Rotational constants (GHz): 2.071, 0.128, 0.126